## Interaction energies of O=C(O)N(F)[SiH3] and N-methylacetamide, CNC(C)=O, H···O, calculated (isolated molecules, molecules kept rigid in the shapes that they have in contact, zero with the same shapes far apart, from a machine-learned potential, ±0.4 kJ/mol)

| distance (Å) | interaction energy (kJ/mol) |
| --- | --- |
| 1.25 | -16.2 |
| 1.45 | -55.2 |
| 1.65 | -63.3 |
| 1.85 | -59.2 |
| 2.05 | -51.2 |
| 2.35 | -38.9 |
| 2.65 | -28.8 |
| 3.15 | -17.6 |
| 3.65 | -11.2 |
| 4.65 | -5.1 |
| 5.65 | -2.6 |
| 7.65 | -1.0 |